Electron affinities of radicals, computed (gas phase, 298.15 K, ±0.5 kcal/mol)

radical	anion	electron affinity (kcal/mol)
CSc1ccc(C([O])=O)cc1C=O	CSc1ccc(C(=O)[O-])cc1C=O	90.1
[CH2]C(=O)c1ccc(SC)c(C(C)=O)c1	[CH2-]C(=O)c1ccc(SC)c(C(C)=O)c1	56.0
[CH2]C(=O)c1cc(C(C)=O)ccc1SC	[CH2-]C(=O)c1cc(C(C)=O)ccc1SC	55.7
CSc1ccc(C([NH])=O)c(O)c1	CSc1ccc(C([NH-])=O)c(O)c1	83.0
CSc1ccc(C(N)=O)c([O])c1	CSc1ccc(C(N)=O)c([O-])c1	71.9
CSc1ccc(C([NH])=O)cc1O	CSc1ccc(C([NH-])=O)cc1O	73.3
CSc1ccc(C(N)=O)cc1[O]	CSc1ccc(C(N)=O)cc1[O-]	63.0
CSc1ccc(F)c(C[O])c1	CSc1ccc(F)c(C[O-])c1	55.3
CSc1ccc([NH])cc1C	CSc1ccc([NH-])cc1C	44.5